Reaction enthalpies from bond strengths, computed (gas phase, 298.15 K, bond dissociation enthalpies in kJ/mol, ±3 kJ/mol):

OCc1ccc2ccc(C3CC3)nc2c1 + hydrogen peroxide (OO) -> OCO + Oc1ccc2ccc(C3CC3)nc2c1: ΔH -256.2 kJ/mol
  broken: C-C in OCc1ccc2ccc(C3CC3)nc2c1 416.6, O-O in hydrogen peroxide (OO) 209.5
  formed: C-O in OCO 412.8, C-O in Oc1ccc2ccc(C3CC3)nc2c1 469.5

C=Cc1nccnc1NC(=O)C1CC2NCCCC2S1 + chlorine (ClCl) -> hydrogen chloride (Cl) + C=Cc1ncc(Cl)nc1NC(=O)C1CC2NCCCC2S1: ΔH -117.8 kJ/mol
  broken: H-C in C=Cc1nccnc1NC(=O)C1CC2NCCCC2S1 454.2, Cl-Cl in chlorine (ClCl) 242.0
  formed: H-Cl in hydrogen chloride (Cl) 431.1, C-Cl in C=Cc1ncc(Cl)nc1NC(=O)C1CC2NCCCC2S1 382.9